Calculated geometry and vibrations (gas phase, Å, at the energy minimum):

C=C[C@@H](CC#N)O/C=C/c1ccncc1, C12H12N2O

27
C=C[C@@H](CC#N)O/C=C/c1ccncc1
H 0.127 -1.777 5.058
H -0.451 -4.638 2.176
C 1.125 2.851 -3.390
C -0.147 0.984 0.835
H 0.333 0.011 3.388
H -1.857 1.336 -1.909
C -0.669 0.003 -3.027
C -0.200 -2.656 1.392
H -0.300 -2.969 0.362
H -0.322 3.621 -2.089
C 0.027 -2.010 4.005
H 0.258 -0.701 -0.364
C 0.133 -1.000 3.062
C 0.256 1.657 -1.410
C -0.287 -3.594 2.413
N -0.182 -3.297 3.709
H -1.494 -0.431 -3.572
N 1.567 2.695 -4.446
C -0.862 0.963 -2.127
H 1.308 3.531 -1.424
H 1.156 1.035 -1.409
C 0.580 3.012 -2.045
C 0.004 -1.312 1.706
H 0.325 -0.361 -3.255
C 0.075 -0.320 0.630
H -0.405 1.378 1.807
O -0.099 1.989 -0.072

Vibrational wavenumbers, cm⁻¹: 26, 35, 61, 69, 80, 108, 140, 183, 217, 256, 292, 318, 357, 372, 385, 406, 490, 518, 539, 545, 661, 678, 701, 751, 806, 852, 854, 878, 897, 946, 958, 963, 964, 979, 1003, 1008, 1010, 1034, 1091, 1103, 1110, 1159, 1189, 1238, 1242, 1258, 1276, 1304, 1311, 1336, 1354, 1361, 1375, 1381, 1446, 1464, 1480, 1532, 1597, 1646, 1691, 1696, 2304, 3037, 3072, 3125, 3147, 3165, 3170, 3172, 3191, 3196, 3206, 3209, 3244
Zero-point energy: 5.841 eV
Entropy at 298.15 K (vibrations below 60 cm^-1 counted as 60): 505.7 J/(mol K)
Rotational constants (GHz): 1.726, 0.231, 0.214

O/N=C/[C@@H]1C[C@@H](N[C@@]23CCCC[C@H]2CCN3)c2nccnc21, C16H23N5O

45
O/N=C/[C@@H]1C[C@@H](N[C@@]23CCCC[C@H]2CCN3)c2nccnc21
H -1.425 1.839 -1.482
H 1.631 1.302 1.561
H -0.809 1.702 1.603
H 1.550 0.496 3.119
C -1.053 -1.044 -4.362
C 0.215 -0.509 -2.111
N 1.833 -1.505 1.337
H 1.604 1.912 -1.564
C -1.557 -0.794 2.750
H -1.555 -1.288 -5.288
H 1.194 -3.119 0.145
C -0.313 1.427 2.534
C -0.343 -2.019 -3.669
H -0.251 -3.644 2.614
C 0.669 -0.638 1.545
C -0.406 2.960 -2.943
N 0.491 3.842 -2.755
H 1.827 -0.284 -0.697
H -0.927 -3.020 1.123
N 0.297 -1.768 -2.517
H -0.457 -1.309 0.002
H 0.569 2.124 -0.157
N -0.040 -0.428 0.278
H -0.291 -3.030 -4.049
C -1.273 0.578 3.373
C 1.267 -2.869 1.203
H 0.323 -1.495 3.429
C -0.224 -1.465 2.479
H 1.095 5.455 -3.465
C -0.517 0.462 -2.796
H -2.166 -1.394 3.428
H -1.125 3.059 -3.752
H -0.085 2.352 3.067
C 0.693 1.563 -1.078
C -0.142 -2.862 1.866
C -0.487 1.769 -2.045
N -1.165 0.219 -3.925
H -2.114 -0.678 1.819
C 0.990 0.693 2.200
O 0.372 4.872 -3.703
H 2.412 -1.464 2.168
C 0.794 0.041 -0.837
H -0.836 0.422 4.365
H -2.204 1.125 3.525
H 1.939 -3.588 1.666

Vibrational wavenumbers, cm⁻¹: 22, 31, 50, 63, 96, 104, 127, 142, 154, 181, 212, 226, 246, 273, 310, 322, 342, 366, 387, 394, 409, 437, 452, 483, 494, 518, 525, 569, 579, 616, 640, 668, 681, 703, 760, 783, 790, 794, 817, 839, 854, 868, 872, 877, 908, 924, 930, 938, 950, 951, 958, 985, 996, 1011, 1017, 1035, 1044, 1078, 1079, 1098, 1105, 1108, 1124, 1132, 1139, 1147, 1178, 1180, 1186, 1227, 1242, 1245, 1256, 1270, 1276, 1281, 1286, 1292, 1293, 1308, 1322, 1343, 1345, 1354, 1358, 1364, 1372, 1378, 1382, 1388, 1409, 1424, 1443, 1448, 1482, 1489, 1491, 1494, 1497, 1503, 1506, 1523, 1538, 1593, 1620, 1702, 2992, 3007, 3014, 3024, 3037, 3043, 3044, 3054, 3062, 3074, 3076, 3082, 3085, 3094, 3096, 3117, 3132, 3150, 3181, 3198, 3511, 3517, 3845
Zero-point energy: 10.567 eV
Entropy at 298.15 K (vibrations below 60 cm^-1 counted as 60): 584.6 J/(mol K)
Rotational constants (GHz): 0.412, 0.201, 0.155

O=C1O[C@@H](C(F)(F)F)C[C@@H]1F, C5H4F4O2

15
O=C1O[C@@H](C(F)(F)F)C[C@@H]1F
F 1.641 0.266 -2.314
C 0.325 -0.662 -0.591
C 1.492 0.220 -0.997
O -0.856 -0.165 -1.210
H -0.541 1.431 1.259
F 2.624 -0.252 -0.466
F -1.883 0.172 2.043
H -0.367 -1.582 1.231
H 0.519 -1.658 -0.982
O -2.709 0.938 -0.585
C -0.969 0.449 1.062
H 0.980 -0.462 1.490
F 1.326 1.473 -0.557
C 0.075 -0.638 0.918
C -1.655 0.471 -0.302

Vibrational wavenumbers, cm⁻¹: 61, 83, 90, 204, 255, 275, 324, 374, 421, 523, 535, 570, 618, 652, 723, 788, 818, 841, 985, 1011, 1052, 1115, 1145, 1175, 1191, 1215, 1240, 1304, 1318, 1337, 1355, 1405, 1437, 1500, 1890, 3093, 3101, 3124, 3162
Zero-point energy: 2.623 eV
Entropy at 298.15 K (vibrations below 60 cm^-1 counted as 60): 401.3 J/(mol K)
Rotational constants (GHz): 2.107, 0.792, 0.678

O=C1O[C@@H](C(F)(F)F)C[C@H]1F, C5H4F4O2

15
O=C1O[C@@H](C(F)(F)F)C[C@H]1F
C -1.334 -1.436 -0.276
C 1.173 1.230 0.064
H 0.559 -1.495 0.656
F -2.230 -0.581 -0.761
C 0.592 0.135 -0.803
C 0.160 1.340 1.200
H -0.144 0.579 -1.472
C -0.100 -0.729 0.247
F 1.311 2.422 -0.584
F -0.975 -2.264 -1.263
F -1.922 -2.156 0.673
O -0.050 2.263 1.916
H 2.140 0.955 0.490
O -0.504 0.151 1.295
H 1.326 -0.415 -1.382

Vibrational wavenumbers, cm⁻¹: 60, 66, 104, 186, 262, 276, 325, 362, 421, 511, 530, 581, 604, 659, 703, 748, 825, 866, 981, 1018, 1095, 1125, 1157, 1177, 1199, 1220, 1235, 1298, 1327, 1339, 1358, 1407, 1448, 1505, 1893, 3065, 3079, 3089, 3166
Zero-point energy: 2.620 eV
Entropy at 298.15 K (vibrations below 60 cm^-1 counted as 60): 403.7 J/(mol K)
Rotational constants (GHz): 2.171, 0.724, 0.623

CC(C)(C)c1ccc(O)cn1, C9H13NO

24
CC(C)(C)c1ccc(O)cn1
H -1.814 1.832 1.983
H 2.776 -1.908 1.100
H -1.637 2.800 -0.299
H -1.133 0.256 2.377
C 2.115 -1.838 -0.944
C 2.058 -1.504 0.397
C -0.985 0.821 0.279
H -2.473 -0.749 0.472
O 3.046 -2.675 -1.482
C 1.057 -0.638 0.825
H 3.633 -2.981 -0.788
C -0.815 2.117 -0.519
C 0.143 -0.130 -0.093
H 1.000 -0.369 1.868
C 1.165 -1.288 -1.802
H 0.121 2.612 -0.260
H -2.337 -0.074 -1.156
H -0.809 1.906 -1.586
H -0.066 1.638 2.077
C -0.991 1.150 1.768
H -3.142 0.851 0.125
C -2.318 0.169 -0.095
H 1.194 -1.537 -2.855
N 0.211 -0.463 -1.392

Vibrational wavenumbers, cm⁻¹: 51, 89, 200, 220, 255, 280, 303, 303, 327, 330, 357, 394, 418, 448, 481, 513, 554, 646, 681, 782, 836, 841, 873, 936, 949, 957, 959, 964, 1038, 1049, 1053, 1150, 1156, 1188, 1248, 1248, 1285, 1303, 1318, 1332, 1393, 1397, 1425, 1457, 1483, 1497, 1497, 1506, 1513, 1518, 1535, 1633, 1652, 3027, 3028, 3032, 3099, 3102, 3105, 3109, 3129, 3132, 3169, 3176, 3220, 3846
Zero-point energy: 5.579 eV
Entropy at 298.15 K (vibrations below 60 cm^-1 counted as 60): 419.6 J/(mol K)
Rotational constants (GHz): 2.599, 0.668, 0.601

CO[C@@H]1C[C@@H](Cl)OC1=O, C5H7ClO3

16
CO[C@@H]1C[C@@H](Cl)OC1=O
H 1.827 -0.027 -1.294
C 0.142 0.191 0.102
O -0.567 -2.029 -0.295
O -1.892 -0.819 1.051
H -1.127 3.098 0.816
H 0.200 -0.011 -2.014
O -0.411 1.453 -0.106
H 0.850 0.197 0.940
C -0.906 -0.888 0.387
H 0.612 -2.416 -1.899
H -1.533 1.575 1.641
Cl 2.003 -2.503 -0.022
C 0.796 -0.335 -1.161
C 0.645 -1.835 -0.987
H 0.121 2.233 1.739
C -0.760 2.118 1.102

Vibrational wavenumbers, cm⁻¹: 66, 96, 126, 183, 239, 300, 334, 375, 444, 526, 604, 679, 725, 768, 824, 963, 991, 1040, 1057, 1098, 1159, 1173, 1188, 1206, 1253, 1288, 1312, 1334, 1365, 1402, 1481, 1492, 1498, 1525, 1874, 3005, 3019, 3076, 3108, 3160, 3166, 3169
Zero-point energy: 3.329 eV
Entropy at 298.15 K (vibrations below 60 cm^-1 counted as 60): 388.2 J/(mol K)
Rotational constants (GHz): 2.586, 0.920, 0.794